Conformers, computed (isolated molecules, atoms numbered as in the SMILES, hydrogens last, ±0.4 kJ/mol)

FC(F)(F)O[C@@H]1C[C@H]1c1ccc(Cl)cc1

conformer	shape	ΔE (kJ/mol)
1	F1-C2-O5-C6 176°; C2-O5-C6-C7 155°; C7-C8-C9-C10 29°	0.00
2	F1-C2-O5-C6 -64°; C2-O5-C6-C7 155°; C7-C8-C9-C10 140°	0.97
3	F1-C2-O5-C6 63°; C2-O5-C6-C7 -86°; C7-C8-C9-C10 133°	3.37

FC(F)(F)c1ccc([C@@H]2C[C@H]2C2CC2)cc1

conformer	shape	ΔE (kJ/mol)
1	F1-C2-C5-C6 30°; C7-C8-C9-C10 -33°; C10-C11-C12-C13 55°	0.00
2	F1-C2-C5-C6 -152°; C7-C8-C9-C10 130°; C10-C11-C12-C13 -58°	0.01
3	F1-C2-C5-C6 89°; C7-C8-C9-C10 128°; C10-C11-C12-C13 55°	0.12
4	F1-C2-C5-C6 89°; C7-C8-C9-C10 128°; C10-C11-C12-C13 179°	1.37

FC(F)(F)c1ccc([C@@H]2C[C@H]2CCl)cc1

conformer	shape	ΔE (kJ/mol)
1	F1-C2-C5-C6 -154°; C7-C8-C9-C10 -152°; C10-C11-C12-Cl13 -83°	0.00
2	F1-C2-C5-C6 -21°; C7-C8-C9-C10 -41°; C10-C11-C12-Cl13 149°	1.05
3	F1-C2-C5-C6 89°; C7-C8-C9-C10 126°; C10-C11-C12-Cl13 -83°	4.88
4	F1-C2-C5-C6 -30°; C7-C8-C9-C10 128°; C10-C11-C12-Cl13 36°	7.16

FC(F)(F)c1ccc([C@@H]2C[C@@H]2c2ccco2)cc1

conformer	shape	ΔE (kJ/mol)
1	F1-C2-C5-C6 -34°; C7-C8-C9-C10 139°; C10-C11-C12-C13 14°	0.00
2	F1-C2-C5-C6 76°; C7-C8-C9-C10 146°; C10-C11-C12-C13 16°	0.24
3	F1-C2-C5-C6 151°; C7-C8-C9-C10 136°; C10-C11-C12-C13 168°	1.04

FC(F)(F)c1ccc([C@@H]2C[C@@H]2c2cccs2)cc1

conformer	shape	ΔE (kJ/mol)
1	F1-C2-C5-C6 -36°; C7-C8-C9-C10 147°; C10-C11-C12-C13 6°	0.00
2	F1-C2-C5-C6 163°; C7-C8-C9-C10 141°; C10-C11-C12-C13 175°	0.70
3	F1-C2-C5-C6 -164°; C7-C8-C9-C10 153°; C10-C11-C12-C13 -169°	1.60

FC(F)(F)c1ccc([C@@H]2C[C@H]2c2cccs2)cc1

conformer	shape	ΔE (kJ/mol)
1	F1-C2-C5-C6 -79°; C7-C8-C9-C10 33°; C10-C11-C12-C13 133°	0.00
2	F1-C2-C5-C6 168°; C7-C8-C9-C10 -148°; C10-C11-C12-C13 142°	0.23
3	F1-C2-C5-C6 48°; C7-C8-C9-C10 -48°; C10-C11-C12-C13 -30°	2.72
4	F1-C2-C5-C6 -129°; C7-C8-C9-C10 -29°; C10-C11-C12-C13 102°	3.49